**Bond lengths and angles of C=CC[P@](C)C[C@](C)(CC)[C@@]12CCN[C@H]1CCO2, calculated (isolated molecules, atoms numbered as in the SMILES, hydrogens last)**

bond	length (Å)
C1=C2	1.335
C2-C3	1.490
C3-P4	1.868
P4-C5	1.841
P4-C6	1.854
C6-C7	1.542
C7-C8	1.537
C7-C9	1.544
C9-C10	1.529
C7-C11	1.580
C11-C12	1.536
C12-C13	1.564
C13-N14	1.500
N14-C15	1.449
C15-C16	1.510
C16-C17	1.549
C17-O18	1.447
C15-C11	1.524
O18-C11	1.430

angle	value (degrees)
C1-C2-C3	124.4
C2-C3-P4	116.6
C3-P4-C5	99.5
C3-P4-C6	102.5
C5-P4-C6	97.6
P4-C6-C7	115.7
C6-C7-C8	108.5
C6-C7-C9	109.4
C6-C7-C11	112.7
C8-C7-C9	106.8
C8-C7-C11	104.8
C9-C7-C11	114.3
C7-C9-C10	116.3
C7-C11-C12	110.7